Tautomeric equilibria, computed (isolated molecules, 298.15 K, ±3 kJ/mol)

| tautomer A | tautomer B | ΔH (A to B) (kJ/mol) | ΔG (A to B) (kJ/mol) | B at equilibrium (%) |
| --- | --- | --- | --- | --- |
| CC(=O)CNc1cccc([N+](=O)[O-])c1 | CC(O)C=Nc1cccc([N+](=O)[O-])c1 | 40.4 | 43.5 | <1 |
| CC(=O)CNc1cccc([N+](=O)[O-])c1 | C=C(O)CNc1cccc([N+](=O)[O-])c1 | 53.6 | 59.0 | <1 |
| CC(=O)CNc1cccc([N+](=O)[O-])c1 | CC(O)=CNc1cccc([N+](=O)[O-])c1 | 39.8 | 39.2 | <1 |